## Torsional energies (calculated, isolated molecules, the rest relaxed at each angle, atoms numbered as in the SMILES, hydrogens last, ±0.004 eV)

### CP(C)[C@@H]1CCOC1=O

C1-P2-C4-C5 angle (degrees): relative energy (eV)
0: 0.221
30: 0.139
60: 0.066
90: 0.172
120: 0.248
150: 0.133
180: 0.000
210: 0.081
240: 0.172
270: 0.062
300: 0.009
330: 0.157

### CCCC=C=CF

C1-C2-C3-C4 angle (degrees): relative energy (eV)
0: 0.210
30: 0.109
60: 0.004
90: 0.052
120: 0.141
150: 0.060
180: 0.000
210: 0.060
240: 0.141
270: 0.052
300: 0.004
330: 0.109